Computed enthalpies of homolysis (isolated molecules, 298.15 K, some bonds left out, ±0.019 eV)

**Cc1nc(N(C)C)cs1**

bond,radicals formed,enthalpy of homolysis (eV)
C-C,[CH3] (methyl radical) + CN(C)c1cs[c]n1,4.517
C-N,Cc1n[c]cs1 + C[N]C,4.324
C-N,C[N]c1csc(C)n1 + [CH3] (methyl radical),3.001
C-H,[CH2]c1nc(N(C)C)cs1 + [H] (hydrogen atom),3.778
C-H,[CH2]N(C)c1csc(C)n1 + [H] (hydrogen atom),3.974
C-H,Cc1nc(N(C)C)[c]s1 + [H] (hydrogen atom),4.817

**Cc1nc(O)cs1**

bond,radicals formed,enthalpy of homolysis (eV)
C-C,[CH3] (methyl radical) + Oc1cs[c]n1,4.576
C-O,Cc1n[c]cs1 + [OH] (hydroxyl radical),4.998
C-H,[CH2]c1nc(O)cs1 + [H] (hydrogen atom),3.756
O-H,Cc1nc([O])cs1 + [H] (hydrogen atom),3.613
C-H,Cc1nc(O)[c]s1 + [H] (hydrogen atom),5.221

**Cc1nc(S)cs1**

bond,radicals formed,enthalpy of homolysis (eV)
C-S,Cc1n[c]cs1 + [SH] (sulfanyl radical),3.879
C-H,[CH2]c1nc(S)cs1 + [H] (hydrogen atom),3.821
S-H,Cc1nc([S])cs1 + [H] (hydrogen atom),3.451
C-H,Cc1nc(S)[c]s1 + [H] (hydrogen atom),5.170

**Cc1nc([N+](=O)[O-])cs1**

bond,radicals formed,enthalpy of homolysis (eV)
C-C,[CH3] (methyl radical) + O=[N+]([O-])c1cs[c]n1,4.622
C-H,[CH2]c1nc([N+](=O)[O-])cs1 + [H] (hydrogen atom),3.901
C-H,Cc1nc([N+](=O)[O-])[c]s1 + [H] (hydrogen atom),5.234
C-N,Cc1n[c]cs1 + O=[N+][O-],3.098

**Cc1nccs1**

bond,radicals formed,enthalpy of homolysis (eV)
C-C,[CH3] (methyl radical) + [c]1nccs1,4.530
C-H,[CH2]c1nccs1 + [H] (hydrogen atom),3.861
C-H,Cc1n[c]cs1 + [H] (hydrogen atom),4.960
C-H,Cc1nc[c]s1 + [H] (hydrogen atom),5.135

**Clc1csc(Br)n1**

bond,radicals formed,enthalpy of homolysis (eV)
C-Cl,[Cl] (chlorine atom) + Brc1n[c]cs1,4.188
C-Br,Clc1cs[c]n1 + [Br] (bromine atom),3.410
C-H,Clc1[c]sc(Br)n1 + [H] (hydrogen atom),5.201

**Clc1nccs1**

bond,radicals formed,enthalpy of homolysis (eV)
C-Cl,[Cl] (chlorine atom) + [c]1nccs1,4.035
C-H,Clc1n[c]cs1 + [H] (hydrogen atom),4.981
C-H,Clc1nc[c]s1 + [H] (hydrogen atom),5.141

**FC(F)(F)c1cscn1**

bond,radicals formed,enthalpy of homolysis (eV)
C-F,[F] (fluorine atom) + F[C](F)c1cscn1,5.229
C-C,F[C](F)F + [c]1cscn1,4.809
C-H,FC(F)(F)c1[c]scn1 + [H] (hydrogen atom),5.215
C-H,FC(F)(F)c1cs[c]n1 + [H] (hydrogen atom),4.884